Enthalpies of isomers, calculated (gas phase, 298.15 K)

C5H6N4O3 (±0.5 kcal/mol):

| isomer | relative enthalpy (kcal/mol) |
| --- | --- |
| CC(=O)Nc1cnn(C(=O)O)n1 | 0.0 |
| CC(=O)Nc1c[nH]nc1[N+](=O)[O-] | 66.6 |

C12H9N5 (±0.3 kcal/mol):

| isomer | relative enthalpy (kcal/mol) |
| --- | --- |
| C(=N\c1cccc2c[nH]cc12)/c1ccnnn1 | 0.0 |
| C(=N/c1cccc2c[nH]cc12)/c1ccnnn1 | 4.5 |

C19H37NOSi (±0.3 kcal/mol):

| isomer | relative enthalpy (kcal/mol) |
| --- | --- |
| CC[C@H]1CCCC[C@](N)([Si](C)(C)CO[C@@]23CCC[C@@H]2CC3)C1 | 0.0 |
| CC[C@H]1CCCC[C@@](N)([Si](C)(C)CO[C@]23CCC[C@H]2CC3)C1 | 0.3 |
| CC[C@H]1CCCC[C@](N)([Si](C)(C)CO[C@]23CCC[C@@H]2CC3)C1 | 20.4 |

C4H10FNSi (±0.3 kcal/mol):

| isomer | relative enthalpy (kcal/mol) |
| --- | --- |
| C/N=C(/CF)C[SiH3] | 0.0 |
| CN(/C=C/[SiH3])CF | 0.5 |
| C/N=C(\[SiH3])CCF | 5.1 |

C11H19N3O2 (±0.3 kcal/mol):

| isomer | relative enthalpy (kcal/mol) |
| --- | --- |
| CC(=O)N[C@]12CC[C@H]1N(CN)C[C@H](C=O)C2 | 0.0 |
| CC(=O)N[C@]12CC[C@H]1N(CN)C[C@@H](C=O)C2 | 3.3 |
| CC(=O)N[C@]12CC[C@@H]1N(CN)C[C@H](C=O)C2 | 7.7 |
| CC(=O)N[C@]12CC[C@@H]1N(CN)C[C@@H](C=O)C2 | 8.9 |

C17H25F3NOPS (±0.3 kcal/mol):

| isomer | relative enthalpy (kcal/mol) |
| --- | --- |
| C#C[C@]12CC[C@](NC=C)(C(F)(F)F)S[C@H](P(C)C)C[C@@H]1CCCO2 | 0.0 |
| C#C[C@]12CC[C@](NC=C)(C(F)(F)F)S[C@@H](P(C)C)C[C@@H]1CCCO2 | 0.2 |
| C#C[C@]12CC[C@](NC=C)(C(F)(F)F)S[C@@H](P(C)C)C[C@H]1CCCO2 | 0.7 |
| C#C[C@]12CC[C@@](NC=C)(C(F)(F)F)S[C@H](P(C)C)C[C@H]1CCCO2 | 2.2 |

C16H16O2 (±0.8 kcal/mol):

| isomer | relative enthalpy (kcal/mol) |
| --- | --- |
| CCCOC(=O)c1cccc(-c2ccccc2)c1 | 0.0 |
| CCOC(=O)c1cccc(Cc2ccccc2)c1 | 1.8 |
| CC(=O)C[C@H](Oc1ccccc1)c1ccccc1 | 18.9 |

C6H8O3S (±0.2 kcal/mol):

| isomer | relative enthalpy (kcal/mol) |
| --- | --- |
| C[S@](=O)C1=C[C@@H]1CC(=O)O | 0.0 |
| C[S@](=O)C1=C[C@H]1CC(=O)O | 0.4 |